Calculated conformers (isolated molecules, atoms numbered as in the SMILES, hydrogens last, ±0.1 kcal/mol):

c1cc(Sc2ccc3cc4cscc4cc3n2)ncn1

{"conformer": "1", "shape": "C2-C3-S4-C5 14°; C3-S4-C5-C6 -166°", "delta_e_kcal_per_mol": 0.00}
{"conformer": "2", "shape": "C2-C3-S4-C5 25°; C3-S4-C5-C6 -172°", "delta_e_kcal_per_mol": 0.05}
{"conformer": "3", "shape": "C2-C3-S4-C5 171°; C3-S4-C5-C6 -52°", "delta_e_kcal_per_mol": 0.59}

O=[N+]([O-])c1cnc(CC[C@@H]2CCCC[C@@H]3S[C@@H]4CCCC[C@H]4[C@H]23)s1

{"conformer": "1", "shape": "O1-N2-C4-C5 0°; N6-C7-C8-C9 98°; C7-C8-C9-C10 -70°; C8-C9-C10-C11 -91°; S16 on C17 equatorial; C23 on C22 equatorial", "delta_e_kcal_per_mol": 0.00}
{"conformer": "2", "shape": "O1-N2-C4-C5 -180°; N6-C7-C8-C9 81°; C7-C8-C9-C10 -176°; C8-C9-C10-C11 -58°; S16 on C17 equatorial; C23 on C22 equatorial", "delta_e_kcal_per_mol": 1.21}
{"conformer": "3", "shape": "O1-N2-C4-C5 -1°; N6-C7-C8-C9 -15°; C7-C8-C9-C10 -176°; C8-C9-C10-C11 -58°; S16 on C17 equatorial; C23 on C22 equatorial", "delta_e_kcal_per_mol": 1.98}
{"conformer": "4", "shape": "O1-N2-C4-C5 1°; N6-C7-C8-C9 46°; C7-C8-C9-C10 53°; C8-C9-C10-C11 -151°; S16 on C17 equatorial; C23 on C22 equatorial", "delta_e_kcal_per_mol": 3.35}
{"conformer": "5", "shape": "O1-N2-C4-C5 -1°; N6-C7-C8-C9 61°; C7-C8-C9-C10 169°; C8-C9-C10-C11 -167°; S16 on C17 equatorial; C23 on C22 equatorial", "delta_e_kcal_per_mol": 4.89}

O=[N+]([O-])c1cnc(CC[C@@H]2CCCC[C@@H]3S[C@H]4CCCC[C@H]4[C@@H]23)s1

{"conformer": "1", "shape": "O1-N2-C4-C5 1°; N6-C7-C8-C9 33°; C7-C8-C9-C10 60°; C8-C9-C10-C11 -171°; S16 on C17 axial; C23 on C22 equatorial", "delta_e_kcal_per_mol": 0.00}
{"conformer": "2", "shape": "O1-N2-C4-C5 -179°; N6-C7-C8-C9 52°; C7-C8-C9-C10 64°; C8-C9-C10-C11 -163°; S16 on C17 axial; C23 on C22 equatorial", "delta_e_kcal_per_mol": 0.17}
{"conformer": "3", "shape": "O1-N2-C4-C5 180°; N6-C7-C8-C9 92°; C7-C8-C9-C10 178°; C8-C9-C10-C11 -169°; S16 on C17 axial; C23 on C22 equatorial", "delta_e_kcal_per_mol": 1.37}